Enthalpies of isomers (calculated, isolated molecules, 298.15 K)

C8H10N2O3S (±1 kJ/mol):

| isomer | enthalpy above the lowest of these (kJ/mol) |
| --- | --- |
| N#CN1CC[C@@H]2O[C@@H](C(=O)O)SC[C@@H]21 | 0.0 |
| N#CN1CC[C@@H]2O[C@H](C(=O)O)SC[C@@H]21 | 2.9 |
| N#CN1CC[C@@H]2O[C@@H](C(=O)O)SC[C@H]21 | 7.2 |
| N#CN1CC[C@@H]2O[C@H](C(=O)O)SC[C@H]21 | 12.5 |

C5H8F4O2 (±2 kJ/mol):

| isomer | enthalpy above the lowest of these (kJ/mol) |
| --- | --- |
| O[C@H](C(F)F)[C@@H](O)CC(F)F | 0.0 |
| COC(F)(CC(F)(F)F)OC | 2.7 |

C17H14FNO (±1.3 kJ/mol):

| isomer | enthalpy above the lowest of these (kJ/mol) |
| --- | --- |
| N#C[C@@H]1CCC[C@H]1C(=O)c1cccc2c(F)cccc12 | 0.0 |
| N#C[C@@H]1CCC[C@@H]1C(=O)c1cccc2c(F)cccc12 | 7.2 |

C15H15NS (±1.1 kJ/mol):

| isomer | enthalpy above the lowest of these (kJ/mol) |
| --- | --- |
| C1=C[C@@H](c2ccncc2)[C@H](c2cccs2)CC1 | 0.0 |
| C1=C[C@@H](c2ccncc2)[C@@H](c2cccs2)CC1 | 4.7 |

C3H9N3OS (±1.5 kJ/mol):

| isomer | enthalpy above the lowest of these (kJ/mol) |
| --- | --- |
| NCNC(=O)NCS | 0.0 |
| NC(N)C(=O)NCS | 13.0 |
| NCNC(=O)[C@@H](N)S | 19.5 |
| CN(C)NC(=O)NS | 148.8 |
| COCNC(=S)NN | 164.2 |
| CONC(=S)NCN | 218.1 |

C8H9NO3 (±2 kJ/mol):

| isomer | enthalpy above the lowest of these (kJ/mol) |
| --- | --- |
| CC#C/C=N/OC(=O)CC(C)=O | 0.0 |
| C#C/C=N\OC(=O)CCC(C)=O | 10.9 |
| CC#C/C=N\OC(=O)C[C@@H]1CO1 | 120.0 |

C8H12F2N4S (±3 kJ/mol):

| isomer | enthalpy above the lowest of these (kJ/mol) |
| --- | --- |
| FC(F)C1(Nc2ncns2)CCNCC1 | 0.0 |
| FC(F)N1CC[C@@H](CCc2nnsn2)C1 | 62.2 |
| CN(C)[C@@H]1CNc2snnc2[C@H]1C(F)F | 122.3 |

C11H14ClNO2S (±1.1 kJ/mol):

| isomer | enthalpy above the lowest of these (kJ/mol) |
| --- | --- |
| CO/C(Cc1ccc(Cl)cc1)=N/C[S@@](C)=O | 0.0 |
| CO/C(Cc1ccc(Cl)cc1)=N\C[S@@](C)=O | 15.0 |